Reaction thermochemistry (computed, isolated molecules, 298.15 K, from a machine-learned potential, ±3 kJ/mol):

reaction	type	reaction enthalpy (kJ/mol)	ΔG (kJ/mol)	log10 K
OCC(Cl)C1CCNCC1 + hydrogen chloride (Cl) -> OCCC1CCNCC1 + chlorine (ClCl)	reverse of the chlorination of a saturated carbon	134	130	-22.8